Acidities (computed, isolated molecules, 298.15 K, machine-learned potential, ±3 kJ/mol)

NC12CCCC1(NC1CCNC1)CCC2:

ion formed	atom	deprotonation enthalpy (kJ/mol)
NC12CCCC1([N-]C1CCNC1)CCC2	N	1584.2
[NH-]C12CCCC1(NC1CCNC1)CCC2	N	1607.5
NC12CCCC1(NC1CC[N-]C1)CCC2	N	1612.6

CC(C)C1CCC(F)(Cl)C(F)C1(N)O:

ion formed	atom	deprotonation enthalpy (kJ/mol)
CC(C)C1CCC(F)(Cl)C(F)C1(N)[O-]	O	1483.3
CC(C)C1CCC(F)(Cl)C(F)C1([NH-])O	N	1540.9

CCCC(OC(C)=O)C(=O)NCC(N)=O:

ion formed	atom	deprotonation enthalpy (kJ/mol)
CCCC(OC(C)=O)C(=O)[N-]CC(N)=O	N	1431.3
CCCC(OC(C)=O)C(=O)NCC([NH-])=O	N	1444.3
[CH2-]C(=O)OC(CCC)C(=O)NCC(N)=O	C	1447.6
CCCC(OC(C)=O)C(=O)N[CH-]C(N)=O	C	1498.4
CCC[C-](OC(C)=O)C(=O)NCC(N)=O	C	1509.3